Conformers, calculated (gas phase, atoms numbered as in the SMILES, hydrogens last, ±0.1 kcal/mol):

**NC[C@@]1(NC(=O)[C@H]2C[C@@H]2NO)CC[C@@H]2CNCC[C@H]2C1**

conformer	shape	energy above the lowest (kcal/mol)
1	H21-N1-C2-C3 87°; N1-C2-C3-N4 59°; C2-C3-N4-C5 60°; C3-N4-C5-O6 12°; N4-C5-C7-C8 151°; C2 on C3 equatorial; N4 on C3 axial; C15 on C14 equatorial; C18 on C19 equatorial; C13 on C14 equatorial; C20 on C19 equatorial	0.00
2	H21-N1-C2-C3 -62°; N1-C2-C3-N4 54°; C2-C3-N4-C5 60°; C3-N4-C5-O6 0°; N4-C5-C7-C8 145°; C2 on C3 equatorial; N4 on C3 axial; C15 on C14 equatorial; C18 on C19 equatorial; C13 on C14 equatorial; C20 on C19 equatorial	2.99
3	H21-N1-C2-C3 -57°; N1-C2-C3-N4 -177°; C2-C3-N4-C5 -174°; C3-N4-C5-O6 3°; N4-C5-C7-C8 148°	8.39
4	H21-N1-C2-C3 172°; N1-C2-C3-N4 -176°; C2-C3-N4-C5 -173°; C3-N4-C5-O6 2°; N4-C5-C7-C8 155°	9.18
5	H21-N1-C2-C3 -78°; N1-C2-C3-N4 51°; C2-C3-N4-C5 56°; C3-N4-C5-O6 -1°; N4-C5-C7-C8 49°	10.62

**NC[C@@]1(N[C@@H]2CCN[C@@H]2Cl)CCCO1**

conformer	shape	energy above the lowest (kcal/mol)
1	H15-N1-C2-C3 63°; N1-C2-C3-N4 55°; C2-C3-N4-C5 -169°; C3-N4-C5-C6 -163°; hydrogen bond N4-H···N1 2.25 Å	0.00
2	H15-N1-C2-C3 -54°; N1-C2-C3-N4 170°; C2-C3-N4-C5 -173°; C3-N4-C5-C6 -164°	1.86
3	H15-N1-C2-C3 41°; N1-C2-C3-N4 -53°; C2-C3-N4-C5 -63°; C3-N4-C5-C6 -68°	2.21
4	H15-N1-C2-C3 -77°; N1-C2-C3-N4 -54°; C2-C3-N4-C5 -64°; C3-N4-C5-C6 -140°	3.20
5	H15-N1-C2-C3 45°; N1-C2-C3-N4 -57°; C2-C3-N4-C5 -66°; C3-N4-C5-C6 -140°	3.61

**NC[C@@]1(N[C@@H]2CCN[C@H]2Cl)CCCO1**

conformer	shape	energy above the lowest (kcal/mol)
1	H15-N1-C2-C3 -173°; N1-C2-C3-N4 57°; C2-C3-N4-C5 -174°; C3-N4-C5-C6 -166°	0.00
2	H15-N1-C2-C3 176°; N1-C2-C3-N4 -62°; C2-C3-N4-C5 -170°; C3-N4-C5-C6 -164°	1.95
3	H15-N1-C2-C3 -91°; N1-C2-C3-N4 -55°; C2-C3-N4-C5 -68°; C3-N4-C5-C6 -150°	4.38
4	H15-N1-C2-C3 -69°; N1-C2-C3-N4 -180°; C2-C3-N4-C5 -170°; C3-N4-C5-C6 -154°	5.30
5	H15-N1-C2-C3 -62°; N1-C2-C3-N4 174°; C2-C3-N4-C5 99°; C3-N4-C5-C6 -68°	6.52

**NC[C@@]1(N[C@H]2CCN[C@@H]2Cl)CCCO1**

conformer	shape	energy above the lowest (kcal/mol)
1	H15-N1-C2-C3 -67°; N1-C2-C3-N4 180°; C2-C3-N4-C5 -170°; C3-N4-C5-C6 82°	0.00
2	H15-N1-C2-C3 69°; N1-C2-C3-N4 56°; C2-C3-N4-C5 -164°; C3-N4-C5-C6 152°; hydrogen bond N4-H···N1 2.20 Å	1.89
3	H15-N1-C2-C3 -68°; N1-C2-C3-N4 172°; C2-C3-N4-C5 -168°; C3-N4-C5-C6 153°	3.21
4	H15-N1-C2-C3 -78°; N1-C2-C3-N4 -58°; C2-C3-N4-C5 -73°; C3-N4-C5-C6 152°	4.43
5	H15-N1-C2-C3 -67°; N1-C2-C3-N4 177°; C2-C3-N4-C5 -171°; C3-N4-C5-C6 144°	5.17

**NC[C@@]1(N[C@H]2CCN[C@H]2Cl)CCCO1**

conformer	shape	energy above the lowest (kcal/mol)
1	H15-N1-C2-C3 -65°; N1-C2-C3-N4 175°; C2-C3-N4-C5 -78°; C3-N4-C5-C6 166°	0.00
2	H15-N1-C2-C3 176°; N1-C2-C3-N4 -179°; C2-C3-N4-C5 -75°; C3-N4-C5-C6 163°	0.28
3	H15-N1-C2-C3 69°; N1-C2-C3-N4 172°; C2-C3-N4-C5 -77°; C3-N4-C5-C6 166°	0.69
4	H15-N1-C2-C3 47°; N1-C2-C3-N4 57°; C2-C3-N4-C5 -177°; C3-N4-C5-C6 71°	2.50
5	H15-N1-C2-C3 177°; N1-C2-C3-N4 -62°; C2-C3-N4-C5 -170°; C3-N4-C5-C6 75°	3.02

**NCC1(NO)CCCCC1**

conformer	shape	energy above the lowest (kcal/mol)
1	H11-N1-C2-C3 -156°; N1-C2-C3-N4 57°; C2-C3-N4-O5 58°; C3-N4-O5-H16 126°; C2 on C3 equatorial; N4 on C3 axial	0.00
2	H11-N1-C2-C3 -54°; N1-C2-C3-N4 -51°; C2-C3-N4-O5 -48°; C3-N4-O5-H16 -127°; C2 on C3 equatorial; N4 on C3 axial	1.18
3	H11-N1-C2-C3 56°; N1-C2-C3-N4 49°; C2-C3-N4-O5 46°; C3-N4-O5-H16 125°; C2 on C3 axial; N4 on C3 equatorial	1.88
4	H11-N1-C2-C3 72°; N1-C2-C3-N4 64°; C2-C3-N4-O5 175°; C3-N4-O5-H16 124°; C2 on C3 axial; N4 on C3 equatorial	2.12
5	H11-N1-C2-C3 82°; N1-C2-C3-N4 -178°; C2-C3-N4-O5 -54°; C3-N4-O5-H16 -123°; C2 on C3 equatorial; N4 on C3 axial	2.36